**Enthalpies of isomers of C10H22N2, computed (isolated molecules, 298.15 K, from a machine-learned potential, ±0.2 kcal/mol)**

| isomer | enthalpy above the lowest of these (kcal/mol) |
| --- | --- |
| CN[C@H]1CC[C@H](C(C)(C)C)CN1 | 0.0 |
| CN[C@H]1CC[C@@H](C(C)(C)C)CN1 | 0.3 |